Calculated enthalpies of isomers (gas phase, 298.15 K)

C5H9ClNO2P (±0.2 kcal/mol):

isomer: ΔH relative to the lowest isomer listed (kcal/mol)
- CP(C)/C=N\OC(=O)CCl: 0.0
- CP(C)/C=N/OC(=O)CCl: 0.0

C11H13N3O3S (±0.3 kcal/mol):

- O=C(O[C@H]1CCc2ncnnc2O1)[C@@H]1CCSC1: 1.0
- O=C(O[C@H]1CCc2ncnnc2O1)[C@H]1CCSC1: 0.0

C10H13F (±0.2 kcal/mol):

- CC#C[C@H]1C=CCC[C@H]1CF: 0.3
- CC#C[C@H]1C=CCC[C@@H]1CF: 0.0

C7H14O2 (±0.4 kcal/mol):

- CC(=O)[C@H](O)CC(C)C: 7.3
- COC(=O)CC(C)(C)C: 0.0
- COC[C@H]1CC[C@@H](O)C1: 22.1
- COCCCCCC=O: 30.2
- CO[C@H]1CCCOCC1: 33.8
- CC1(C)CCO[C@H]1CO: 18.1

C10H10F3N3O4 (±0.3 kcal/mol):

- CN(C)/C(=N\O)c1cc(C(=O)O)cnc1OC(F)(F)F: 2.4
- CN(C)/C(=N/O)c1cc(C(=O)O)cnc1OC(F)(F)F: 0.0

C4H9NS (±0.16 kcal/mol):

- C/N=C\CSC: 4.3
- C/N=C/CSC: 0.0

C9H12O (±0.5 kcal/mol):

- CC#C/C=C(\CO)C1CC1: 68.1
- C=CC[C@H]1CC=CC(=O)C1: 17.7
- CC(C)/C=C/c1ccco1: 19.3
- CC(=O)CC#CCC1CC1: 56.0
- C1=C([C@H]2CO2)C[C@H]1C1CC1: 80.2
- C#C/C(=C\CCO)C1CC1: 72.1
- C=C(C#CC)CO/C=C/C: 67.8
- C#CC[C@H]1CC[C@H](C=O)C1: 42.1
- C=C/C=C(\C)C(=O)CC=C: 34.0
- C#CCCC(=O)CC(=C)C: 49.2
- OCCCc1ccccc1: 0.0
- C=CCC(=O)/C=C/C1CC1: 44.7

C13H25NO4S (±0.3 kcal/mol):

- CCO[C@H]1CC[C@@H](S(=O)(=O)NC2CCCC2)CCO1: 2.2
- CCO[C@H]1CC[C@H](S(=O)(=O)NC2CCCC2)CCO1: 0.0